Calculated conformers (gas phase, atoms numbered as in the SMILES, hydrogens last, ±0.1 kcal/mol):

**COCC(=O)/C=C/c1ccccc1**

conformer	shape	energy above the lowest (kcal/mol)
1	C1-O2-C3-C4 180°; O2-C3-C4-O5 -177°; C3-C4-C6-C7 -179°; C6-C7-C8-C9 1°	0.00
2	C1-O2-C3-C4 73°; O2-C3-C4-O5 -155°; C3-C4-C6-C7 -178°; C6-C7-C8-C9 -175°	0.01
3	C1-O2-C3-C4 66°; O2-C3-C4-O5 -133°; C3-C4-C6-C7 3°; C6-C7-C8-C9 -6°	0.51

**COCC(=O)/C=C\c1ccccc1**

conformer	shape	energy above the lowest (kcal/mol)
1	C1-O2-C3-C4 71°; O2-C3-C4-O5 -151°; C3-C4-C6-C7 -160°; C6-C7-C8-C9 167°	0.00
2	C1-O2-C3-C4 72°; O2-C3-C4-O5 -154°; C3-C4-C6-C7 -155°; C6-C7-C8-C9 -22°	0.01
3	C1-O2-C3-C4 -74°; O2-C3-C4-O5 -7°; C3-C4-C6-C7 -62°; C6-C7-C8-C9 -38°	0.06
4	C1-O2-C3-C4 180°; O2-C3-C4-O5 179°; C3-C4-C6-C7 179°; C6-C7-C8-C9 1°	0.26
5	C1-O2-C3-C4 -75°; O2-C3-C4-O5 0°; C3-C4-C6-C7 2°; C6-C7-C8-C9 -95°	1.57

**COCC(=O)/C=C/c1ccncc1**

conformer	shape	energy above the lowest (kcal/mol)
1	C1-O2-C3-C4 179°; O2-C3-C4-O5 179°; C3-C4-C6-C7 -179°; C6-C7-C8-C9 -6°	0.00
2	C1-O2-C3-C4 73°; O2-C3-C4-O5 -154°; C3-C4-C6-C7 -178°; C6-C7-C8-C9 3°	0.15
3	C1-O2-C3-C4 67°; O2-C3-C4-O5 -133°; C3-C4-C6-C7 3°; C6-C7-C8-C9 172°	0.68
4	C1-O2-C3-C4 -73°; O2-C3-C4-O5 0°; C3-C4-C6-C7 -179°; C6-C7-C8-C9 5°	1.15

**COCC(=O)/C=C\c1ccncc1**

conformer	shape	energy above the lowest (kcal/mol)
1	C1-O2-C3-C4 -165°; O2-C3-C4-O5 -157°; C3-C4-C6-C7 42°; C6-C7-C8-C9 46°	0.00
2	C1-O2-C3-C4 74°; O2-C3-C4-O5 -154°; C3-C4-C6-C7 -152°; C6-C7-C8-C9 -26°	0.38
3	C1-O2-C3-C4 -72°; O2-C3-C4-O5 151°; C3-C4-C6-C7 147°; C6-C7-C8-C9 29°	0.40
4	C1-O2-C3-C4 -74°; O2-C3-C4-O5 -5°; C3-C4-C6-C7 -65°; C6-C7-C8-C9 143°	0.61
5	C1-O2-C3-C4 -179°; O2-C3-C4-O5 -167°; C3-C4-C6-C7 -174°; C6-C7-C8-C9 -148°	0.89

**COC/C=C/C(=O)CC(N)=O**

conformer	shape	energy above the lowest (kcal/mol)
1	C1-O2-C3-C4 180°; O2-C3-C4-C5 2°; C4-C5-C6-O7 -166°; C5-C6-C8-C9 -87°; C6-C8-C9-N10 -63°	0.00
2	C1-O2-C3-C4 -179°; O2-C3-C4-C5 0°; C4-C5-C6-O7 -1°; C5-C6-C8-C9 -164°; C6-C8-C9-N10 -27°; hydrogen bond N10-H···O7 1.95 Å	0.14
3	C1-O2-C3-C4 -179°; O2-C3-C4-C5 1°; C4-C5-C6-O7 -175°; C5-C6-C8-C9 164°; C6-C8-C9-N10 26°; hydrogen bond N10-H···O7 1.94 Å	0.61

**COC/C=C\C(=O)CC(N)=O**

conformer	shape	energy above the lowest (kcal/mol)
1	C1-O2-C3-C4 -179°; O2-C3-C4-C5 -179°; C4-C5-C6-O7 -1°; C5-C6-C8-C9 160°; C6-C8-C9-N10 29°; hydrogen bond N10-H···O7 1.96 Å	0.00
2	C1-O2-C3-C4 -180°; O2-C3-C4-C5 178°; C4-C5-C6-O7 3°; C5-C6-C8-C9 -134°; C6-C8-C9-N10 -46°; hydrogen bond N10-H···O7 2.03 Å	0.03
3	C1-O2-C3-C4 179°; O2-C3-C4-C5 -100°; C4-C5-C6-O7 -147°; C5-C6-C8-C9 -121°; C6-C8-C9-N10 -54°; hydrogen bond N10-H···O7 2.14 Å	1.40